# Calculated acidities (isolated molecules, 298.15 K, ±2 kJ/mol)

## O=C(O)C1C=CCCC1C1CO1

ion formed	atom	deprotonation enthalpy (kJ/mol)
O=C([O-])C1C=CCCC1C1CO1	O	1414.4
O=C(O)[C-]1C=CCCC1C1CO1	C	1458.6

## O=C(O)C1C=CCCC1c1ccncc1

ion formed	atom	deprotonation enthalpy (kJ/mol)
O=C([O-])C1C=CCCC1c1ccncc1	O	1405.2
O=C(O)[C-]1C=CCCC1c1ccncc1	C	1448.3

## O=C(O)C1CCC=CC1B(O)O

ion formed	atom	deprotonation enthalpy (kJ/mol)
O=C([O-])C1CCC=CC1B(O)O	O	1372.9
O=C(O)C1CCC=CC1B([O-])O	O	1471.6
O=C(O)[C-]1CCC=CC1B(O)O	C	1481.2